## Computed bond dissociation enthalpy by substituent (gas phase, 298.15 K, ±2 kJ/mol)

| substituent | molecule | product | bond dissociation enthalpy (kJ/mol) |
| --- | --- | --- | --- |
| methyl | CCNC(=O)NCC(C)C | CCN[C]=O + CC(C)C[NH] | 389 |
| isopropyl | CC(C)CNC(=O)NCC(C)C | CC(C)C[NH] + CC(C)CN[C]=O | 391 |
| cyclopropyl | CC(C)CNC(=O)NCC1CC1 | CC(C)C[NH] + O=[C]NCC1CC1 | 391 |
| tert-butyl | CC(C)CNC(=O)NCC(C)(C)C | CC(C)C[NH] + CC(C)(C)CN[C]=O | 391 |
| aminomethyl | CC(C)CNC(=O)NCCN | CC(C)C[NH] + NCCN[C]=O | 391 |
| amino | CC(C)CNC(=O)NCN | CC(C)C[NH] + NCN[C]=O | 391 |
| H | CNC(=O)NCC(C)C | CN[C]=O + CC(C)C[NH] | 392 |
| ethyl | CCCNC(=O)NCC(C)C | CCCN[C]=O + CC(C)C[NH] | 392 |
| vinyl | C=CCNC(=O)NCC(C)C | C=CCN[C]=O + CC(C)C[NH] | 392 |
| hydroxymethyl | CC(C)CNC(=O)NCCO | CC(C)C[NH] + O=[C]NCCO | 393 |
| ethynyl | C#CCNC(=O)NCC(C)C | C#CCN[C]=O + CC(C)C[NH] | 394 |
| methoxycarbonyl | COC(=O)CNC(=O)NCC(C)C | COC(=O)CN[C]=O + CC(C)C[NH] | 395 |
| acetyl | CC(=O)CNC(=O)NCC(C)C | CC(=O)CN[C]=O + CC(C)C[NH] | 395 |
| methylthio | CSCNC(=O)NCC(C)C | CSCN[C]=O + CC(C)C[NH] | 396 |
| methoxy | COCNC(=O)NCC(C)C | COCN[C]=O + CC(C)C[NH] | 396 |
| phenyl | CC(C)CNC(=O)NCc1ccccc1 | CC(C)C[NH] + O=[C]NCc1ccccc1 | 396 |
| formyl | CC(C)CNC(=O)NCC=O | CC(C)C[NH] + O=[C]NCC=O | 396 |
| carboxy | CC(C)CNC(=O)NCC(=O)O | CC(C)C[NH] + O=[C]NCC(=O)O | 397 |
| benzyl | CC(C)CNC(=O)NCCc1ccccc1 | CC(C)C[NH] + O=[C]NCCc1ccccc1 | 397 |
| mercapto | CC(C)CNC(=O)NCS | CC(C)C[NH] + O=[C]NCS | 400 |
| dimethylamino | CC(C)CNC(=O)NCN(C)C | CC(C)C[NH] + CN(C)CN[C]=O | 400 |
| trifluoromethyl | CC(C)CNC(=O)NCC(F)(F)F | CC(C)C[NH] + O=[C]NCC(F)(F)F | 400 |
| acetoxy | CC(=O)OCNC(=O)NCC(C)C | CC(=O)OCN[C]=O + CC(C)C[NH] | 400 |
| fluoro | CC(C)CNC(=O)NCF | CC(C)C[NH] + O=[C]NCF | 400 |
| carbamoyl | CC(C)CNC(=O)NCC(N)=O | CC(C)C[NH] + NC(=O)CN[C]=O | 400 |
| cyano | CC(C)CNC(=O)NCC#N | CC(C)C[NH] + N#CCN[C]=O | 401 |
| acetamido | CC(=O)NCNC(=O)NCC(C)C | CC(=O)NCN[C]=O + CC(C)C[NH] | 402 |
| hydroxy | CC(C)CNC(=O)NCO | CC(C)C[NH] + O=[C]NCO | 403 |
| chloro | CC(C)CNC(=O)NCCl | CC(C)C[NH] + O=[C]NCCl | 404 |
| methylsulfonyl | CC(C)CNC(=O)NCS(C)(=O)=O | CC(C)C[NH] + CS(=O)(=O)CN[C]=O | 406 |
| bromo | CC(C)CNC(=O)NCBr | CC(C)C[NH] + O=[C]NCBr | 407 |
| nitro | CC(C)CNC(=O)NC[N+](=O)[O-] | CC(C)C[NH] + O=[C]NC[N+](=O)[O-] | 412 |